Enthalpies of homolysis (computed, isolated molecules, 298.15 K, some bonds left out, ±2 kJ/mol):

**COC(=O)C1COC(Br)C1**

{"bond": "C-O", "radicals_formed": "methyl radical ([CH3]) + [O]C(=O)C1COC(Br)C1", "enthalpy_of_homolysis_kj_per_mol": 372}
{"bond": "C-O", "radicals_formed": "methoxy radical (C[O]) + O=[C]C1COC(Br)C1", "enthalpy_of_homolysis_kj_per_mol": 423}
{"bond": "C-C", "radicals_formed": "CO[C]=O + BrC1C[CH]CO1", "enthalpy_of_homolysis_kj_per_mol": 381}
{"bond": "C-Br", "radicals_formed": "COC(=O)C1C[CH]OC1 + bromine atom ([Br])", "enthalpy_of_homolysis_kj_per_mol": 291}
{"bond": "C-H", "radicals_formed": "[CH2]OC(=O)C1COC(Br)C1 + hydrogen atom ([H])", "enthalpy_of_homolysis_kj_per_mol": 417}
{"bond": "C-H", "radicals_formed": "COC(=O)[C]1COC(Br)C1 + hydrogen atom ([H])", "enthalpy_of_homolysis_kj_per_mol": 382}
{"bond": "C-H", "radicals_formed": "COC(=O)C1[CH]OC(Br)C1 + hydrogen atom ([H])", "enthalpy_of_homolysis_kj_per_mol": 402}
{"bond": "C-H", "radicals_formed": "COC(=O)C1CO[C](Br)C1 + hydrogen atom ([H])", "enthalpy_of_homolysis_kj_per_mol": 408}
{"bond": "C-H", "radicals_formed": "COC(=O)C1[CH]C(Br)OC1 + hydrogen atom ([H])", "enthalpy_of_homolysis_kj_per_mol": 404}

**O=S(=O)(O)OCB(O)O**

{"bond": "O-S", "radicals_formed": "O=[S](=O)OCB(O)O + hydroxyl radical ([OH])", "enthalpy_of_homolysis_kj_per_mol": 390}
{"bond": "O-S", "radicals_formed": "O=[S](=O)O + [O]CB(O)O", "enthalpy_of_homolysis_kj_per_mol": 345}
{"bond": "C-O", "radicals_formed": "[O]S(=O)(=O)O + [CH2]B(O)O", "enthalpy_of_homolysis_kj_per_mol": 358}
{"bond": "C-B", "radicals_formed": "[CH2]OS(=O)(=O)O + O[B]O", "enthalpy_of_homolysis_kj_per_mol": 441}
{"bond": "B-O", "radicals_formed": "O=S(=O)(O)OC[B]O + hydroxyl radical ([OH])", "enthalpy_of_homolysis_kj_per_mol": 628}
{"bond": "O-H", "radicals_formed": "[O]S(=O)(=O)OCB(O)O + hydrogen atom ([H])", "enthalpy_of_homolysis_kj_per_mol": 456}
{"bond": "C-H", "radicals_formed": "O=S(=O)(O)O[CH]B(O)O + hydrogen atom ([H])", "enthalpy_of_homolysis_kj_per_mol": 400}
{"bond": "O-H", "radicals_formed": "[O]B(O)COS(=O)(=O)O + hydrogen atom ([H])", "enthalpy_of_homolysis_kj_per_mol": 490}

**CC(=O)Nc1ccc2c(C(F)(F)F)c[nH]c2c1**

{"bond": "C-C", "radicals_formed": "methyl radical ([CH3]) + O=[C]Nc1ccc2c(C(F)(F)F)c[nH]c2c1", "enthalpy_of_homolysis_kj_per_mol": 369}
{"bond": "C-N", "radicals_formed": "acetyl radical (C[C]=O) + [NH]c1ccc2c(C(F)(F)F)c[nH]c2c1", "enthalpy_of_homolysis_kj_per_mol": 344}
{"bond": "C-N", "radicals_formed": "CC([NH])=O + FC(F)(F)c1c[nH]c2c[c]ccc12", "enthalpy_of_homolysis_kj_per_mol": 463}
{"bond": "C-C", "radicals_formed": "CC(=O)Nc1ccc2[c]c[nH]c2c1 + F[C](F)F", "enthalpy_of_homolysis_kj_per_mol": 499}
{"bond": "C-F", "radicals_formed": "CC(=O)Nc1ccc2c([C](F)F)c[nH]c2c1 + fluorine atom ([F])", "enthalpy_of_homolysis_kj_per_mol": 506}
{"bond": "C-H", "radicals_formed": "[CH2]C(=O)Nc1ccc2c(C(F)(F)F)c[nH]c2c1 + hydrogen atom ([H])", "enthalpy_of_homolysis_kj_per_mol": 409}
{"bond": "N-H", "radicals_formed": "CC(=O)[N]c1ccc2c(C(F)(F)F)c[nH]c2c1 + hydrogen atom ([H])", "enthalpy_of_homolysis_kj_per_mol": 398}
{"bond": "C-H", "radicals_formed": "CC(=O)Nc1[c]cc2c(C(F)(F)F)c[nH]c2c1 + hydrogen atom ([H])", "enthalpy_of_homolysis_kj_per_mol": 475}
{"bond": "C-H", "radicals_formed": "CC(=O)Nc1c[c]c2c(C(F)(F)F)c[nH]c2c1 + hydrogen atom ([H])", "enthalpy_of_homolysis_kj_per_mol": 478}
{"bond": "C-H", "radicals_formed": "CC(=O)Nc1ccc2c(C(F)(F)F)[c][nH]c2c1 + hydrogen atom ([H])", "enthalpy_of_homolysis_kj_per_mol": 505}
{"bond": "N-H", "radicals_formed": "CC(=O)Nc1ccc2c(c1)[N]C=C2C(F)(F)F + hydrogen atom ([H])", "enthalpy_of_homolysis_kj_per_mol": 394}
{"bond": "C-H", "radicals_formed": "CC(=O)Nc1[c]c2[nH]cc(C(F)(F)F)c2cc1 + hydrogen atom ([H])", "enthalpy_of_homolysis_kj_per_mol": 478}

**C[SiH2]CN**

{"bond": "C-Si", "radicals_formed": "methyl radical ([CH3]) + NC[SiH2]", "enthalpy_of_homolysis_kj_per_mol": 380}
{"bond": "C-Si", "radicals_formed": "C[SiH2] + [CH2]N", "enthalpy_of_homolysis_kj_per_mol": 325}
{"bond": "C-N", "radicals_formed": "[CH2][SiH2]C + amino radical ([NH2])", "enthalpy_of_homolysis_kj_per_mol": 335}
{"bond": "C-H", "radicals_formed": "[CH2][SiH2]CN + hydrogen atom ([H])", "enthalpy_of_homolysis_kj_per_mol": 424}
{"bond": "Si-H", "radicals_formed": "C[SiH]CN + hydrogen atom ([H])", "enthalpy_of_homolysis_kj_per_mol": 392}
{"bond": "C-H", "radicals_formed": "C[SiH2][CH]N + hydrogen atom ([H])", "enthalpy_of_homolysis_kj_per_mol": 362}
{"bond": "N-H", "radicals_formed": "C[SiH2]C[NH] + hydrogen atom ([H])", "enthalpy_of_homolysis_kj_per_mol": 401}

**C[Si](C)(C)C=CO**

{"bond": "C-Si", "radicals_formed": "methyl radical ([CH3]) + C[Si](C)C=CO", "enthalpy_of_homolysis_kj_per_mol": 383}
{"bond": "C-Si", "radicals_formed": "C[Si](C)C + [CH]=CO", "enthalpy_of_homolysis_kj_per_mol": 443}
{"bond": "C-O", "radicals_formed": "[CH]=C[Si](C)(C)C + hydroxyl radical ([OH])", "enthalpy_of_homolysis_kj_per_mol": 455}
{"bond": "C-H", "radicals_formed": "[CH2][Si](C)(C)C=CO + hydrogen atom ([H])", "enthalpy_of_homolysis_kj_per_mol": 422}
{"bond": "C-H", "radicals_formed": "C[Si](C)(C)[C]=CO + hydrogen atom ([H])", "enthalpy_of_homolysis_kj_per_mol": 440}
{"bond": "O-H", "radicals_formed": "C[Si](C)(C)C=C[O] + hydrogen atom ([H])", "enthalpy_of_homolysis_kj_per_mol": 357}

**C=COCC(=C)c1ccco1**

{"bond": "C-O", "radicals_formed": "vinyl radical ([CH]=C) + C=C(C[O])c1ccco1", "enthalpy_of_homolysis_kj_per_mol": 421}
{"bond": "C-O", "radicals_formed": "C=C[O] + [CH2]C(=C)c1ccco1", "enthalpy_of_homolysis_kj_per_mol": 220}
{"bond": "C-C", "radicals_formed": "[CH2]OC=C + C=[C]c1ccco1", "enthalpy_of_homolysis_kj_per_mol": 389}
{"bond": "C-C", "radicals_formed": "C=[C]COC=C + [c]1ccco1", "enthalpy_of_homolysis_kj_per_mol": 524}
{"bond": "C-H", "radicals_formed": "[CH]=COCC(=C)c1ccco1 + hydrogen atom ([H])", "enthalpy_of_homolysis_kj_per_mol": 476}
{"bond": "C-H", "radicals_formed": "C=[C]OCC(=C)c1ccco1 + hydrogen atom ([H])", "enthalpy_of_homolysis_kj_per_mol": 459}
{"bond": "C-H", "radicals_formed": "C=CO[CH]C(=C)c1ccco1 + hydrogen atom ([H])", "enthalpy_of_homolysis_kj_per_mol": 356}
{"bond": "C-H", "radicals_formed": "[CH]=C(COC=C)c1ccco1 + hydrogen atom ([H])", "enthalpy_of_homolysis_kj_per_mol": 475}
{"bond": "C-H", "radicals_formed": "C=COCC(=C)c1[c]cco1 + hydrogen atom ([H])", "enthalpy_of_homolysis_kj_per_mol": 501}
{"bond": "C-H", "radicals_formed": "C=COCC(=C)c1c[c]co1 + hydrogen atom ([H])", "enthalpy_of_homolysis_kj_per_mol": 502}
{"bond": "C-H", "radicals_formed": "C=COCC(=C)c1cc[c]o1 + hydrogen atom ([H])", "enthalpy_of_homolysis_kj_per_mol": 501}